Enthalpies of homolysis (computed, gas phase, 298.15 K, ±1.9 kJ/mol):

O=CCCCCS

bond	radicals formed	enthalpy of homolysis (kJ/mol)
C-C	[CH]=O (formyl radical) + [CH2]CCCS	350.3
C-C	[CH2]C=O + [CH2]CCS	345.6
C-C	[CH2]CC=O + [CH2]CS	369.0
C-C	[CH2]CCC=O + [CH2]S	348.4
C-S	[CH2]CCCC=O + [SH] (sulfanyl radical)	313.4
C-H	O=[C]CCCCS + [H] (hydrogen atom)	373.6
C-H	O=C[CH]CCCS + [H] (hydrogen atom)	379.6
C-H	O=CC[CH]CCS + [H] (hydrogen atom)	415.1
C-H	O=CCC[CH]CS + [H] (hydrogen atom)	409.3
C-H	O=CCCC[CH]S + [H] (hydrogen atom)	392.3
S-H	O=CCCCC[S] + [H] (hydrogen atom)	362.5

O=P(O)(O)CCCCF

bond	radicals formed	enthalpy of homolysis (kJ/mol)
O-P	O=[P](O)CCCCF + [OH] (hydroxyl radical)	508.4
C-P	O=[P](O)O + [CH2]CCCF	388.2
C-C	[CH2]P(=O)(O)O + [CH2]CCF	378.6
C-C	[CH2]CP(=O)(O)O + [CH2]CF	377.9
C-C	[CH2]CCP(=O)(O)O + [CH2]F	388.4
C-F	[CH2]CCCP(=O)(O)O + [F] (fluorine atom)	474.9
O-H	[O]P(=O)(O)CCCCF + [H] (hydrogen atom)	481.2
C-H	O=P(O)(O)[CH]CCCF + [H] (hydrogen atom)	409.3
C-H	O=P(O)(O)C[CH]CCF + [H] (hydrogen atom)	407.2
C-H	O=P(O)(O)CC[CH]CF + [H] (hydrogen atom)	411.6
C-H	O=P(O)(O)CCC[CH]F + [H] (hydrogen atom)	417.7

O=[N+]([O-])CCCCBr

bond	radicals formed	enthalpy of homolysis (kJ/mol)
C-C	[CH2][N+](=O)[O-] + [CH2]CCBr	382.6
C-C	[CH2]C[N+](=O)[O-] + [CH2]CBr	373.6
C-C	[CH2]CC[N+](=O)[O-] + [CH2]Br	379.3
C-Br	[CH2]CCC[N+](=O)[O-] + [Br] (bromine atom)	299.8
C-H	O=[N+]([O-])[CH]CCCBr + [H] (hydrogen atom)	405.8
C-H	O=[N+]([O-])C[CH]CCBr + [H] (hydrogen atom)	421.7
C-H	O=[N+]([O-])CC[CH]CBr + [H] (hydrogen atom)	406.0
C-H	O=[N+]([O-])CCC[CH]Br + [H] (hydrogen atom)	413.2
C-N	O=[N+][O-] + [CH2]CCCBr	261.4

O=[N+]([O-])CCCCCl

bond	radicals formed	enthalpy of homolysis (kJ/mol)
C-C	[CH2][N+](=O)[O-] + [CH2]CCCl	382.7
C-C	[CH2]C[N+](=O)[O-] + [CH2]CCl	381.2
C-C	[CH2]CC[N+](=O)[O-] + [CH2]Cl	374.2
C-Cl	[CH2]CCC[N+](=O)[O-] + [Cl] (chlorine atom)	357.1
C-H	O=[N+]([O-])[CH]CCCCl + [H] (hydrogen atom)	405.7
C-H	O=[N+]([O-])C[CH]CCCl + [H] (hydrogen atom)	417.5
C-H	O=[N+]([O-])CC[CH]CCl + [H] (hydrogen atom)	414.1
C-H	O=[N+]([O-])CCC[CH]Cl + [H] (hydrogen atom)	408.3
C-N	O=[N+][O-] + [CH2]CCCCl	261.4

OCCCCCCO

bond	radicals formed	enthalpy of homolysis (kJ/mol)
C-O	[OH] (hydroxyl radical) + [CH2]CCCCCO	392.8
C-C	[CH2]O + [CH2]CCCCO	360.1
C-C	[CH2]CO + [CH2]CCCO	372.5
C-C	[CH2]CCO + [CH2]CCO	371.5
O-H	[O]CCCCCCO + [H] (hydrogen atom)	438.5
C-H	O[CH]CCCCCO + [H] (hydrogen atom)	390.1
C-H	OC[CH]CCCCO + [H] (hydrogen atom)	410.9
C-H	OCC[CH]CCCO + [H] (hydrogen atom)	398.9

SCCCCBr

bond	radicals formed	enthalpy of homolysis (kJ/mol)
C-S	[SH] (sulfanyl radical) + [CH2]CCCBr	312.9
C-C	[CH2]S + [CH2]CCBr	350.2
C-C	[CH2]CS + [CH2]CBr	362.5
C-C	[CH2]CCS + [CH2]Br	376.4
C-Br	[CH2]CCCS + [Br] (bromine atom)	299.3
S-H	[S]CCCCBr + [H] (hydrogen atom)	363.9
C-H	S[CH]CCCBr + [H] (hydrogen atom)	391.4
C-H	SC[CH]CCBr + [H] (hydrogen atom)	410.4
C-H	SCC[CH]CBr + [H] (hydrogen atom)	402.9
C-H	SCCC[CH]Br + [H] (hydrogen atom)	412.0

SCCCCS

bond	radicals formed	enthalpy of homolysis (kJ/mol)
C-S	[SH] (sulfanyl radical) + [CH2]CCCS	312.1
C-C	[CH2]S + [CH2]CCS	347.4
C-C	[CH2]CS + [CH2]CS	365.6
S-H	[S]CCCCS + [H] (hydrogen atom)	363.2
C-H	S[CH]CCCS + [H] (hydrogen atom)	390.6
C-H	SC[CH]CCS + [H] (hydrogen atom)	409.8

[N-]=[N+]=CCCCCBr

bond	radicals formed	enthalpy of homolysis (kJ/mol)
C-C	[CH]=[N+]=[N-] + [CH2]CCCBr	359.0
C-C	[CH2]C=[N+]=[N-] + [CH2]CCBr	298.4
C-C	[CH2]CC=[N+]=[N-] + [CH2]CBr	367.1
C-C	[CH2]CCC=[N+]=[N-] + [CH2]Br	375.7
C-Br	[CH2]CCCC=[N+]=[N-] + [Br] (bromine atom)	297.5
C-H	[N-]=[N+]=[C]CCCCBr + [H] (hydrogen atom)	399.7
C-H	[N-]=[N+]=C[CH]CCCBr + [H] (hydrogen atom)	306.5
C-H	[N-]=[N+]=CC[CH]CCBr + [H] (hydrogen atom)	415.3
C-H	[N-]=[N+]=CCC[CH]CBr + [H] (hydrogen atom)	402.6
C-H	[N-]=[N+]=CCCC[CH]Br + [H] (hydrogen atom)	412.8